One bond to hydrogen stretched or pressed: computed positions (Å) and forces (kcal/mol/Å, ±0.2); atoms in the order of the SMILES, hydrogens last

molecule                         bond    relaxed length (Å)  length (Å)  force on H, away from its neighbour (kcal/mol/Å)  energy above the relaxed shape (kcal/mol)
C=C[C@@H](CF)OC/C=C\c1ccc(C)cc1  C3–H20  1.098               1.009       81.7                                              3.3

C=C[C@@H](CF)OC/C=C\c1ccc(C)cc1

atom  x (Å)   y (Å)   z (Å)   Fx (kcal/mol/Å)  Fy (kcal/mol/Å)  Fz (kcal/mol/Å)
C1    -1.472  -0.495  3.008   0.2              0.0              0.3
C2    -1.830  -0.902  1.792   -1.3             1.1              -1.6
C3    -1.596  -2.292  1.275   -35.8            42.0             -53.1
C4    -2.906  -2.946  0.904   -0.4             1.5              -1.6
F5    -2.707  -4.284  0.619   0.3              0.0              0.3
O6    -0.801  -2.280  0.103   0.8              1.0              -2.8
C7    0.574   -2.024  0.378   -0.4             -0.9             -0.1
C8    1.354   -2.152  -0.889  0.2              0.1              0.0
C9    1.770   -1.131  -1.649  0.3              0.2              -0.3
C10   1.482   0.297   -1.440  0.3              0.2              0.1
C11   2.468   1.250   -1.706  -0.9             0.0              0.4
C12   2.224   2.603   -1.506  -0.2             -0.1             0.1
C13   0.985   3.050   -1.051  0.2              -0.4             -0.3
C14   0.724   4.511   -0.817  -0.8             -0.1             -0.1
C15   -0.009  2.099   -0.815  -0.2             1.3              0.3
C16   0.230   0.746   -1.007  0.2              -1.0             -0.1
H17   -1.655  0.516   3.342   0.0              -0.3             0.0
H18   -0.983  -1.167  3.700   0.0              0.0              0.1
H19   -2.307  -0.213  1.103   0.0              0.2              0.1
H20   -1.150  -2.849  1.989   36.7             -45.0            57.5
H21   -3.322  -2.470  0.016   -0.2             -0.1             0.2
H22   -3.610  -2.877  1.731   -0.3             -0.1             0.3
H23   0.931   -2.762  1.105   0.2              -0.1             0.1
H24   0.696   -1.031  0.815   0.1              0.4              0.1
H25   1.620   -3.157  -1.191  0.0              -0.1             0.1
H26   2.397   -1.361  -2.504  -0.3             0.1              0.3
H27   3.436   0.926   -2.064  0.4              -0.2             -0.2
H28   3.006   3.323   -1.712  0.1              0.0              -0.1
H29   -0.253  4.802   -1.203  0.3              -0.1             0.2
H30   0.738   4.741   0.249   0.0              0.1              0.2
H31   1.478   5.127   -1.302  0.3              0.2              -0.1
H32   -0.989  2.426   -0.487  0.3              -0.1             -0.2
H33   -0.562  0.026   -0.849  0.1              0.2              0.0